Geometry and vibrations, calculated (gas phase, Å, at the energy minimum):

**c1ccc(Cc2cc(-c3ccco3)no2)cc1, C14H11NO2**

Frequencies (harmonic, cm-1): 18, 24, 41, 48, 99, 111, 208, 214, 295, 330, 367, 376, 410, 458, 495, 599, 606, 622, 630, 650, 704, 714, 719, 751, 789, 818, 835, 836, 860, 888, 899, 905, 931, 943, 958, 988, 988, 1007, 1018, 1020, 1031, 1050, 1091, 1101, 1113, 1173, 1179, 1200, 1203, 1205, 1231, 1260, 1266, 1333, 1363, 1371, 1412, 1426, 1484, 1489, 1513, 1536, 1549, 1635, 1642, 1656, 1661, 3047, 3089, 3173, 3174, 3188, 3198, 3209, 3263, 3276, 3288, 3294
Zero-point energy: 571 kJ/mol
Entropy at 298.15 K (vibrations below 60 cm^-1 counted as 60): 491.3 J/(mol K)
Rotational constants (GHz): 0.950, 0.237, 0.204

28
c1ccc(Cc2cc(-c3ccco3)no2)cc1
C 0.9602 1.5862 -3.8129
C 0.7888 0.2066 -3.7758
C 1.2427 -0.5221 -2.6821
C 1.8733 0.1169 -1.6163
C 2.3276 -0.6719 -0.4183
C 1.2485 -0.7932 0.6033
C -0.0260 -0.3397 0.6731
C -0.4806 -0.8233 1.9324
C -1.7808 -0.6312 2.5394
C -2.3156 -0.9994 3.7338
C -3.6527 -0.4979 3.7388
C -3.8240 0.1333 2.5508
O -2.6924 0.0638 1.8026
N 0.4467 -1.5096 2.5590
O 1.5522 -1.4914 1.7129
C 2.0406 1.4994 -1.6609
C 1.5879 2.2316 -2.7533
H 0.6102 2.1535 -4.6635
H 0.3050 -0.3020 -4.5975
H 1.1084 -1.5958 -2.6547
H 3.1954 -0.1996 0.0451
H 2.6360 -1.6748 -0.7187
H -0.5638 0.2460 -0.0487
H -1.8084 -1.5553 4.5015
H -4.3860 -0.5938 4.5191
H -4.6488 0.6566 2.1050
H 2.5283 2.0041 -0.8368
H 1.7272 3.3031 -2.7773

**c1cnoc1, C3H3NO**

Frequencies (harmonic, cm-1): 604, 642, 780, 880, 889, 911, 915, 933, 1044, 1122, 1160, 1250, 1405, 1471, 1600, 3257, 3274, 3298
Zero-point energy: 152 kJ/mol
Entropy at 298.15 K (vibrations below 60 cm^-1 counted as 60): 270.6 J/(mol K)
Rotational constants (GHz): 9.866, 9.669, 4.883

8
c1cnoc1
C 0.2735 -0.6447 -0.3485
C -0.1778 0.5786 -0.9098
N -0.5627 1.4293 0.0046
O -0.3731 0.7791 1.2200
C 0.1217 -0.4433 0.9809
H 0.6434 -1.5183 -0.8503
H -0.2371 0.8693 -1.9447
H 0.3119 -1.0500 1.8479

**c1coc(-c2cc(C3CC3)no2)c1, C10H9NO2**

Frequencies (harmonic, cm-1): 44, 74, 85, 91, 174, 182, 309, 352, 409, 444, 477, 604, 633, 647, 695, 714, 753, 792, 801, 833, 838, 887, 896, 900, 915, 926, 938, 991, 1009, 1030, 1047, 1061, 1081, 1099, 1110, 1134, 1184, 1207, 1222, 1234, 1258, 1338, 1361, 1427, 1477, 1477, 1488, 1512, 1557, 1597, 1698, 3148, 3152, 3200, 3236, 3250, 3265, 3276, 3277, 3295
Zero-point energy: 449 kJ/mol
Entropy at 298.15 K (vibrations below 60 cm^-1 counted as 60): 430.3 J/(mol K)
Rotational constants (GHz): 2.415, 0.409, 0.359

22
c1coc(-c2cc(C3CC3)no2)c1
C 0.9921 -2.5116 -3.4517
C 1.7719 -1.4139 -3.2951
O 1.3946 -0.7073 -2.1972
C 0.3463 -1.3790 -1.6473
C -0.2300 -0.8003 -0.4621
C 0.0561 0.3241 0.2425
C -0.8975 0.3047 1.2999
C -1.0716 1.2743 2.3889
C 0.1481 1.9580 2.9533
C -0.8160 2.7342 2.1118
N -1.6806 -0.7432 1.2248
O -1.2588 -1.4573 0.0970
C 0.0558 -2.4923 -2.3726
H 1.0713 -3.2415 -4.2367
H 2.5972 -1.0089 -3.8497
H 0.8253 1.0448 0.0340
H -1.8680 1.0292 3.0746
H 0.1646 2.1435 4.0157
H 1.1007 1.6940 2.5191
H -1.4593 3.4496 2.5995
H -0.5161 2.9969 1.1084
H -0.7261 -3.1978 -2.1571

**c1csc(-c2cc([C@H]3CO3)on2)c1, C9H7NO2S**

Frequencies (harmonic, cm-1): 26, 61, 82, 89, 158, 174, 298, 328, 393, 419, 465, 508, 580, 658, 670, 692, 713, 717, 764, 814, 846, 867, 873, 899, 917, 932, 955, 993, 1028, 1058, 1080, 1098, 1104, 1160, 1171, 1193, 1259, 1262, 1281, 1377, 1421, 1444, 1489, 1512, 1529, 1599, 1660, 3118, 3158, 3214, 3221, 3229, 3254, 3286
Zero-point energy: 377 kJ/mol
Entropy at 298.15 K (vibrations below 60 cm^-1 counted as 60): 439.1 J/(mol K)
Rotational constants (GHz): 2.280, 0.339, 0.301

20
c1csc(-c2cc([C@H]3CO3)on2)c1
C 0.3811 -3.5623 -1.5369
C -0.2391 -4.2562 -0.5363
S -0.8520 -3.2237 0.6816
C -0.2776 -1.8277 -0.1410
C -0.4816 -0.4919 0.3910
C -0.0403 0.7455 -0.1633
C -0.4976 1.6618 0.7197
C -0.4004 3.1281 0.7756
C 0.9089 3.7866 0.8340
O 0.1637 3.7294 -0.3829
O -1.1599 1.0643 1.7241
N -1.1453 -0.3118 1.5098
C 0.3591 -2.1626 -1.3086
H 0.8324 -4.0292 -2.3979
H -0.3693 -5.3218 -0.4520
H 0.5064 0.9278 -1.0696
H -1.2599 3.6363 1.1955
H 0.9833 4.7696 1.2795
H 1.7977 3.1700 0.8536
H 0.7903 -1.4322 -1.9760

**C#Cc1cncs1, C5H3NS**

Frequencies (harmonic, cm-1): 146, 154, 395, 464, 506, 535, 607, 616, 676, 686, 767, 810, 885, 886, 1145, 1170, 1257, 1335, 1425, 1534, 2169, 3232, 3240, 3464
Zero-point energy: 168 kJ/mol
Entropy at 298.15 K (vibrations below 60 cm^-1 counted as 60): 327.5 J/(mol K)
Rotational constants (GHz): 5.570, 1.813, 1.368

10
C#Cc1cncs1
C 2.8289 0.3708 0.3051
C 1.6455 0.1782 0.1671
C 0.2601 -0.0553 0.0032
C -0.7775 0.8237 0.1795
N -2.0292 0.3266 -0.0515
C -1.9551 -0.9258 -0.4023
S -0.3711 -1.5849 -0.4768
H 3.8680 0.5473 0.4314
H -0.6537 1.8515 0.4797
H -2.8159 -1.5322 -0.6356